## Computed geometry (gas phase, Å, at the energy minimum)

### Clc1cc(Cc2ccccc2)no1, C10H8ClNO

Rotational constants (GHz): 1.583, 0.334, 0.317

21
Clc1cc(Cc2ccccc2)no1
H -1.632 0.981 -0.745
H 0.749 -2.455 0.234
H 2.314 0.815 0.895
N -0.549 -1.350 -2.593
C -0.557 -3.185 -1.358
C 1.271 1.089 0.988
H 1.504 1.897 2.962
H -0.878 2.531 3.177
C 0.204 -1.163 -1.538
C 0.237 -2.311 -0.699
C -0.946 1.187 0.067
C -1.402 1.799 1.226
Cl -1.021 -4.773 -1.007
H 1.955 0.004 -1.276
C 0.397 0.828 -0.064
H -2.444 2.074 1.314
O -1.044 -2.658 -2.486
C -0.522 2.057 2.274
C 0.876 0.154 -1.327
C 0.815 1.701 2.153
H 0.670 0.777 -2.197

### C=CCC/C=C/S, C6H10S

Rotational constants (GHz): 4.347, 0.854, 0.747

17
C=CCC/C=C/S
C 0.345 -1.206 1.437
C -0.922 0.754 0.481
H -1.067 1.829 0.599
H -0.490 -0.600 -1.216
H 1.484 -2.941 1.070
H -0.071 -0.193 -3.548
H -1.857 0.271 0.781
C -0.632 0.444 -0.954
H -0.645 2.429 -1.652
C -0.515 1.381 -1.896
H 2.308 -1.332 0.686
H 1.140 0.744 1.126
C 1.435 -1.863 1.042
H -0.036 0.630 2.433
H -0.515 -1.771 1.784
S -0.158 1.141 -3.596
C 0.196 0.283 1.423

### C=CCC/C=C\S, C6H10S

Rotational constants (GHz): 2.921, 1.404, 1.047

17
C=CCC/C=C\S
H 0.857 -1.855 -0.024
H 1.917 -0.244 -2.679
C 0.259 0.499 1.296
H -1.975 0.193 -1.307
C -1.033 -0.032 -0.805
H 1.108 -0.206 3.093
C 1.187 -0.523 -1.931
C 0.208 0.024 2.540
H 0.006 1.106 -2.385
H -1.067 -1.087 -0.529
H 1.225 0.650 0.825
H -0.738 -0.139 3.039
C -0.945 0.823 0.469
H -0.917 1.877 0.179
H -1.846 0.675 1.066
S 1.665 -1.982 -1.082
C 0.088 0.221 -1.764

### Oc1ncc(Cl)cn1, C4H3ClN2O

Rotational constants (GHz): 6.042, 1.037, 0.885

11
Oc1ncc(Cl)cn1
N -1.215 -0.358 -0.695
O -2.217 -0.317 1.323
Cl 2.538 0.336 -1.743
H -0.169 -0.356 -2.472
C -1.094 -0.162 0.614
C 1.112 0.317 0.564
H -1.984 -0.148 2.242
C 1.106 0.140 -0.809
N 0.006 0.166 1.289
C -0.102 -0.203 -1.403
H 2.019 0.584 1.089

### C=C[C@@H]1CC[C@@H]([Si](C)(C)C)C1=O, C10H18OSi

Rotational constants (GHz): 1.569, 0.486, 0.429

30
C=C[C@@H]1CC[C@@H]([Si](C)(C)C)C1=O
C -0.904 -0.631 0.475
H -3.951 -3.446 -1.306
H -0.012 2.600 -0.745
Si 1.172 1.223 0.959
H -1.872 0.046 -1.250
H -0.606 -1.386 -2.788
H 3.287 2.480 0.695
C -3.052 -2.869 -1.467
C -1.571 -0.941 -0.868
H -1.001 2.383 0.704
H 0.742 0.360 -1.770
H 1.452 2.116 3.246
H 1.853 0.399 3.189
C -2.788 -1.795 -0.726
O -1.484 -0.552 1.533
H -0.237 -2.508 -1.478
H 3.584 0.744 0.633
H 2.919 1.577 -0.773
H -2.385 -3.202 -2.250
C 1.160 1.155 2.818
C 0.776 -0.608 -1.263
H 0.332 3.535 0.705
H 1.733 -1.064 -1.508
C 0.015 2.555 0.345
C 0.581 -0.431 0.253
H 0.163 0.903 3.178
H 1.090 -1.225 0.809
C 2.899 1.532 0.317
C -0.417 -1.458 -1.719
H -3.477 -1.492 0.053

### C=C[C@@H]1CC[C@H]([Si](C)(C)C)C1=O, C10H18OSi

Rotational constants (GHz): 1.244, 0.568, 0.537

30
C=C[C@@H]1CC[C@H]([Si](C)(C)C)C1=O
H -0.801 -0.786 -2.882
C -2.496 -0.514 1.648
H 0.153 -0.087 3.135
C 0.224 -0.434 -2.999
H 3.272 -0.093 -1.837
C -0.681 -1.443 0.177
H 1.675 -1.492 1.859
H -3.916 0.906 2.267
C -1.093 -1.024 1.593
C 0.755 -1.054 -0.058
H 3.053 1.211 -0.669
H -2.184 1.218 2.820
C -2.882 0.595 2.277
H 0.271 2.299 -0.061
H -0.176 2.492 -1.752
H -1.183 1.514 -0.686
O -1.413 -1.999 -0.610
H -3.223 -1.115 1.115
H 0.248 0.312 -3.796
H -1.039 -1.962 2.163
H 2.067 0.118 1.282
H 2.770 1.505 -2.382
H 0.831 -1.283 -3.315
C 0.030 -0.101 2.053
H -0.187 0.917 1.730
H 1.287 -1.909 -0.483
Si 0.859 0.286 -1.406
C 2.655 0.770 -1.583
C -0.152 1.782 -0.924
C 1.275 -0.628 1.325